# Electron affinities of radicals (computed, isolated molecules, 298.15 K, ±0.03 eV)

{"radical": "O=C(OCCc1ccccc1)[C](O)O", "anion": "O=C(OCCc1ccccc1)[C-](O)O", "electron_affinity_ev": 1.112}
{"radical": "O=C(OCCO)[C](O)O", "anion": "O=C(OCCO)[C-](O)O", "electron_affinity_ev": 1.454}
{"radical": "O=C(OCCc1ccccc1)[C](O)Cl", "anion": "O=C(OCCc1ccccc1)[C-](O)Cl", "electron_affinity_ev": 1.609}
{"radical": "O=C(OCCc1ccccc1)[C](O)CO", "anion": "O=C(OCCc1ccccc1)[C-](O)CO", "electron_affinity_ev": 1.657}
{"radical": "O=C(OCCc1ccccc1)[C](O)Br", "anion": "O=C(OCCc1ccccc1)[C-](O)Br", "electron_affinity_ev": 1.817}
{"radical": "O=C(OCCO)[C](O)Cl", "anion": "O=C(OCCO)[C-](O)Cl", "electron_affinity_ev": 2.043}
{"radical": "O=C(OCCc1ccccc1)[C](O)C(F)(F)F", "anion": "O=C(OCCc1ccccc1)[C-](O)C(F)(F)F", "electron_affinity_ev": 2.128}
{"radical": "[O]CCOC(=O)C(O)O", "anion": "O=C(OCC[O-])C(O)O", "electron_affinity_ev": 2.366}
{"radical": "[O]CCOC(=O)C(O)Cl", "anion": "O=C(OCC[O-])C(O)Cl", "electron_affinity_ev": 2.464}
{"radical": "[O]CC(O)C(=O)OCCc1ccccc1", "anion": "O=C(OCCc1ccccc1)C(O)C[O-]", "electron_affinity_ev": 2.760}
{"radical": "[O]C(O)C(=O)OCCc1ccccc1", "anion": "O=C(OCCc1ccccc1)C([O-])O", "electron_affinity_ev": 2.914}
{"radical": "[O]C(CO)C(=O)OCCc1ccccc1", "anion": "O=C(OCCc1ccccc1)C([O-])CO", "electron_affinity_ev": 2.915}
{"radical": "[O]C(C(=O)OCCc1ccccc1)C(F)(F)F", "anion": "O=C(OCCc1ccccc1)C([O-])C(F)(F)F", "electron_affinity_ev": 3.191}
{"radical": "[O]C(O)C(=O)OCCO", "anion": "O=C(OCCO)C([O-])O", "electron_affinity_ev": 3.336}